Computed deprotonation enthalpies (isolated molecules, 298.15 K, from a machine-learned potential, ±0.5 kcal/mol)

**CC(=O)OOCc1ccc(F)cc1**

ion formed: atom; deprotonation enthalpy (kcal/mol)
[CH2-]C(=O)OOCc1ccc(F)cc1: C; 360.6

**CC(=O)OOCc1ccc([N+](=O)[O-])cc1**

[CH2-]C(=O)OOCc1ccc([N+](=O)[O-])cc1: C; 355.7

**CC(=O)OOCc1cccs1**

[CH2-]C(=O)OOCc1cccs1: C; 364.6

**CCCC(=O)OOC**

CC[CH-]C(=O)OOC: C; 365.7